Reaction thermochemistry (calculated, isolated molecules, 298.15 K, ±0.03 eV):

reaction: ΔH (eV), ΔG (eV)
CSC1CCNN1 ⇌ CSC1=NNCC1 + [H][H]: 0.460, 0.107
CSC1=NNC(Cl)C1 + Cl ⇌ CSC1=NNCC1 + ClCl: 1.478, 1.456
CS(=O)C1=NNCC1 + O ⇌ CSC1=NNCC1 + OO: 2.000, 1.949
ClCSC1=NNCC1 + Cl ⇌ CSC1=NNCC1 + ClCl: 1.102, 1.078
NC(SCCl)C(=O)OCS + Cl ⇌ CSC(N)C(=O)OCS + ClCl: 1.178, 1.155
CS(=O)C(N)C(=O)OCS + O ⇌ CSC(N)C(=O)OCS + OO: 2.303, 2.222
CSC(N)C(=O)OC(S)Cl + Cl ⇌ CSC(N)C(=O)OCS + ClCl: 1.113, 1.098
CSC(N)C(=O)O + OCS ⇌ CSC(N)C(=O)OCS + O: -0.096, -0.016
CO + O=P(O)(O)OCCl ⇌ COP(=O)(O)OCCl + O: -0.137, -0.108
COP(=O)(O)OCO + Cl ⇌ COP(=O)(O)OCCl + O: 0.140, 0.086
COP(=O)(O)OC(Cl)Cl + Cl ⇌ COP(=O)(O)OCCl + ClCl: 1.089, 1.046
O=P(O)(OCCl)OCCl + Cl ⇌ COP(=O)(O)OCCl + ClCl: 1.118, 1.085
CCCC(O)CC=NO + O ⇌ CCCC(O)CC=O + NO: 0.560, 0.504
CCCC(O)CC(=O)O + O ⇌ CCCC(O)CC=O + OO: 3.879, 3.829
CCCC(=O)CC=O + [H][H] ⇌ CCCC(O)CC=O: -0.734, -0.312
CCC=CCC=O + O ⇌ CCCC(O)CC=O: -0.538, -0.005
NC1CCCCC1=O + [H][H] ⇌ NC1CCCCC1O: -0.742, -0.323
NC1C(O)CCCC1Cl + Cl ⇌ NC1CCCCC1O + ClCl: 1.402, 1.376
NC1=CCCCC1 + O ⇌ NC1CCCCC1O: -0.371, 0.146
NC1C=CCCC1 + O ⇌ NC1CCCCC1O: -0.608, -0.092
O=C1C=CC(O)C(S)=C1 ⇌ O=C1C=CC(=O)C(S)=C1 + [H][H]: 0.509, 0.141
O=C1C=CC(O)(O)C(S)=C1 ⇌ O=C1C=CC(=O)C(S)=C1 + O: -0.015, -0.509
COC1(O)C=CC(=O)C(S)=C1 ⇌ O=C1C=CC(=O)C(S)=C1 + CO: 0.112, -0.415
O=C1C=C(S)C(=O)C(Br)C1 ⇌ O=C1C=CC(=O)C(S)=C1 + Br: 0.435, -0.027
CN=CC(N)CC(=O)OC + O ⇌ COC(=O)CC(N)C=O + CN: 0.219, 0.145
COC(=O)CC(N)C(O)O ⇌ COC(=O)CC(N)C=O + O: 0.479, -0.036
COC(=O)CC(N)C(O)C#N ⇌ COC(=O)CC(N)C=O + C#N: 0.670, 0.155
COC(=O)CC(N)C(O)OC ⇌ COC(=O)CC(N)C=O + CO: 0.582, 0.000
C#C + CC1CCC(C)NC1 ⇌ C#CC1CCC(C)NC1 + C: -0.297, -0.302
C#CC1CNC(C)C(Cl)C1 + Cl ⇌ C#CC1CCC(C)NC1 + ClCl: 1.356, 1.326
C#CC1CCC(C)(Cl)NC1 + Cl ⇌ C#CC1CCC(C)NC1 + ClCl: 1.451, 1.410
C=CC1CCC(C)NC1 ⇌ C#CC1CCC(C)NC1 + [H][H]: 1.680, 1.291
NCn1ccc(Cl)c1 + Cl ⇌ NCn1cccc1 + ClCl: 1.190, 1.174
NCn1cccc1[N+](=O)[O-] + O ⇌ NCn1cccc1 + O[N+](=O)[O-]: 1.330, 1.237
NC(Cl)n1cccc1 + Cl ⇌ NCn1cccc1 + ClCl: 1.307, 1.277
NCn1ccc([N+](=O)[O-])c1 + O ⇌ NCn1cccc1 + O[N+](=O)[O-]: 1.362, 1.304
COC(O)c1cc(F)co1 ⇌ O=Cc1cc(F)co1 + CO: 0.364, -0.170
ON=Cc1cc(F)co1 + O ⇌ O=Cc1cc(F)co1 + NO: 0.610, 0.540
O=C(O)c1cc(F)co1 + O ⇌ O=Cc1cc(F)co1 + OO: 3.716, 3.658
SC1(Cl)COOC1 + Cl ⇌ SC1COOC1 + ClCl: 1.188, 1.152
SC1COOC1Cl + Cl ⇌ SC1COOC1 + ClCl: 1.413, 1.383
NC1CC(CCCl)CO1 + Cl ⇌ CCC1COC(N)C1 + ClCl: 1.237, 1.195
CC + CC1COC(N)C1 ⇌ CCC1COC(N)C1 + C: -0.110, -0.077
CCC1CC(N)OC1Cl + Cl ⇌ CCC1COC(N)C1 + ClCl: 1.592, 1.536